Conformers, computed (isolated molecules, atoms numbered as in the SMILES, hydrogens last, ±0.1 kcal/mol)

OB(O)c1ccc(-c2ccccc2)s1:

conformer  shape                                                                      energy above the lowest (kcal/mol)
1          H15-O1-B2-O3 179°; O1-B2-O3-H16 0°; O1-B2-C4-C5 179°; C6-C7-C8-C9 154°     0.00
2          H15-O1-B2-O3 0°; O1-B2-O3-H16 0°; O1-B2-C4-C5 1°; C6-C7-C8-C9 153°         2.34
3          H15-O1-B2-O3 -175°; O1-B2-O3-H16 -176°; O1-B2-C4-C5 19°; C6-C7-C8-C9 153°  2.37

OB(O)c1ccc(-c2ccncc2)s1:

conformer  shape                                                                    energy above the lowest (kcal/mol)
1          H15-O1-B2-O3 0°; O1-B2-O3-H16 180°; O1-B2-C4-C5 180°; C6-C7-C8-C9 -21°   0.00
2          H15-O1-B2-O3 180°; O1-B2-O3-H16 0°; O1-B2-C4-C5 -179°; C6-C7-C8-C9 -23°  0.03
3          H15-O1-B2-O3 0°; O1-B2-O3-H16 0°; O1-B2-C4-C5 -179°; C6-C7-C8-C9 -21°    2.06

OB(O)c1ccc(Cc2ccccc2)s1:

conformer  shape                                                                                          energy above the lowest (kcal/mol)
1          H16-O1-B2-O3 -1°; O1-B2-O3-H17 179°; O1-B2-C4-C5 -3°; C6-C7-C8-C9 0°; C7-C8-C9-C10 90°         0.00
2          H16-O1-B2-O3 -180°; O1-B2-O3-H17 0°; O1-B2-C4-C5 -1°; C6-C7-C8-C9 8°; C7-C8-C9-C10 -99°        0.00
3          H16-O1-B2-O3 177°; O1-B2-O3-H17 176°; O1-B2-C4-C5 167°; C6-C7-C8-C9 -119°; C7-C8-C9-C10 -129°  2.28
4          H16-O1-B2-O3 0°; O1-B2-O3-H17 -1°; O1-B2-C4-C5 180°; C6-C7-C8-C9 -53°; C7-C8-C9-C10 -46°       2.90